Computed electron affinities of radicals (gas phase, 298.15 K, machine-learned potential, ±0.5 kcal/mol)

| radical | anion | electron affinity (kcal/mol) |
| --- | --- | --- |
| CN(C)[C](N)C(=O)OCN | CN(C)[C-](N)C(=O)OCN | 21.2 |
| [NH]Cc1cncc(C2CC2)c1 | [NH-]Cc1cncc(C2CC2)c1 | 29.2 |
| CN(C)C([NH])C(=O)OCN | CN(C)C([NH-])C(=O)OCN | 35.8 |
| COC1CCC(=O)[C](C(C)C)C1 | COC1CCC(=O)[C-](C(C)C)C1 | 39.7 |
| COC1C[CH]C(=O)C(C(C)C)C1 | COC1C[CH-]C(=O)C(C(C)C)C1 | 41.9 |
| C=CCc1c(F)cc(C)c2c1[N]CS2 | C=CCc1c(F)cc(C)c2c1[N-]CS2 | 43.0 |
| Cc1ccc(C=CC=CC[O])cc1 | Cc1ccc(C=CC=CC[O-])cc1 | 50.6 |
| [O]CC#CCCl | [O-]CC#CCCl | 53.0 |
| C=C[C](C=O)C(N)=O | C=C[C-](C=O)C(N)=O | 61.5 |
| C=CC(C=O)C([NH])=O | C=CC(C=O)C([NH-])=O | 78.4 |
| [O]B(O)c1nc2nnccc2cc1C=NOCOC(F)(F)F | [O-]B(O)c1nc2nnccc2cc1C=NOCOC(F)(F)F | 92.1 |